# Geometry, computed (isolated molecules, Å, at the energy minimum)

30
C11H18O
H 0.182 -0.958 3.238
H -0.262 0.760 3.190
C -1.255 1.050 -1.625
H 1.962 1.159 4.259
H -3.815 -0.976 -1.619
H 1.560 -1.128 -3.405
H 1.426 -0.691 1.105
C 0.641 -0.676 -1.436
H -1.015 -2.064 -1.971
C 0.616 -0.929 -2.923
C 1.902 0.525 3.377
H -1.735 1.831 -1.027
C -0.205 0.363 -0.794
H -3.606 0.481 -0.621
H -0.100 -0.382 -3.516
C -0.039 0.742 0.483
C 0.058 -1.960 -1.990
H 1.614 -0.798 -0.982
H -0.686 1.531 0.861
C 0.956 0.226 1.459
H 3.016 1.182 1.503
H -2.531 -0.912 -0.389
H 0.621 -2.865 -1.824
H 1.666 2.216 2.010
O -2.238 0.167 -2.144
H -0.800 1.516 -2.499
C -3.086 -0.334 -1.133
C 0.509 0.033 2.931
C 2.045 1.194 1.994
H 2.597 -0.305 3.487

Structure: COC/C(=C/C1CCC1)C1CC1

43
C12H20N6O5
H 1.504 2.481 -0.361
H 1.397 0.205 2.895
H 2.082 -4.527 -2.039
O 1.785 4.057 1.492
H -3.039 0.885 -2.263
H -0.314 -0.596 0.854
H 0.668 -2.650 -2.785
O -1.876 0.732 0.108
H -2.043 -0.569 -2.297
N -0.913 -4.041 -2.252
H -2.723 3.687 3.756
C -0.060 2.684 1.098
C 1.357 1.068 2.233
C -2.016 0.519 -2.270
H -1.092 2.886 0.849
N -0.136 1.516 -1.103
H 1.032 -4.764 -0.617
H 2.225 1.697 2.426
H -1.500 0.889 -3.153
C -1.351 0.927 -0.983
O -0.114 5.017 1.074
C 1.063 -4.496 -1.671
H -0.422 -6.148 -2.101
N -0.929 3.359 4.124
N -0.005 -2.272 -0.888
C 0.085 1.896 2.414
H -0.561 -2.630 -0.128
C -0.029 -5.211 -2.486
C 0.257 -3.209 -1.944
O -2.054 3.157 3.316
C 0.697 1.864 0.028
H 2.357 0.496 0.383
H 0.989 2.858 4.228
N 0.653 -0.599 0.560
O 1.813 -0.991 -1.376
H -1.467 -3.739 -3.043
H -0.794 1.248 2.434
H 0.304 1.502 -2.006
N 0.587 4.033 1.228
C 0.891 -1.268 -0.623
C 0.080 2.735 3.654
H 0.260 -5.338 -3.531
C 1.353 0.648 0.766

Structure: CC(=O)N[C@H]1[C@H]([N+](=O)[O-])[C@H](/C=N\O)C[C@H]1NC(=O)N[C@H]1CCN1

43
C12H20N6O5
H -3.065 -5.365 -3.344
N 1.933 2.222 4.896
H 1.697 -0.837 2.321
O 1.784 3.146 -0.938
C 0.071 -0.112 1.102
H -0.799 1.374 -0.736
C 1.841 1.200 4.139
H -3.560 -3.848 -4.131
N 2.874 1.959 1.688
H -1.134 -3.460 -4.576
C 0.632 2.802 -1.148
H 1.261 3.945 5.084
O -1.674 -0.461 -1.006
N 0.044 1.825 -0.405
H 0.113 -0.950 3.115
H 1.034 2.900 1.707
C -1.759 -2.764 -2.530
H 0.840 -1.862 0.224
C -0.866 -1.353 -0.774
C 0.729 -0.346 2.452
H -0.348 4.497 -1.963
H -3.731 -3.102 -1.848
C -0.231 3.443 -2.203
N 0.009 -1.297 0.279
H 2.501 0.384 4.405
O 1.062 3.232 4.472
H -1.211 2.979 -2.282
C 1.378 1.873 1.700
O 3.383 3.032 1.938
H -0.386 -3.299 -1.082
C 0.932 1.078 2.957
O 3.486 0.912 1.494
H -2.065 -1.809 -2.956
H 1.741 0.660 -0.026
H -0.035 1.502 3.235
C -1.434 -3.817 -3.597
H 0.284 3.375 -3.158
C -2.885 -4.295 -3.399
H -0.958 0.217 1.256
C 0.868 1.056 0.497
H -0.715 -4.546 -3.228
N -2.886 -3.606 -2.086
N -0.756 -2.484 -1.545

Structure: CC(=O)N[C@H]1[C@H]([N+](=O)[O-])[C@H](/C=N\O)C[C@@H]1NC(=O)N[C@H]1CCN1